## Electron affinities of radicals (calculated, isolated molecules, 298.15 K, ±0.02 eV)

{"radical": "CC(C)(C)C[N]C(=O)OCCO", "anion": "CC(C)(C)C[N-]C(=O)OCCO", "electron_affinity_ev": 3.100}
{"radical": "CC(C)(C)CNC(=O)OCC[O]", "anion": "CC(C)(C)CNC(=O)OCC[O-]", "electron_affinity_ev": 2.057}